Conformers, calculated (gas phase, atoms numbered as in the SMILES, hydrogens last, ±0.004 eV)

NC(=O)[C@@H](N)Nc1ccncn1:

conformer	shape	energy above the lowest (eV)
1	H13-N1-C2-O3 2°; N1-C2-C4-N5 34°; C2-C4-N5-H16 73°; C2-C4-N6-C7 161°; C4-N6-C7-C8 -168°	0.000
2	H13-N1-C2-O3 -5°; N1-C2-C4-N5 175°; C2-C4-N5-H16 -121°; C2-C4-N6-C7 93°; C4-N6-C7-C8 163°; hydrogen bond N1-H···N12 2.04 Å; hydrogen bond N5-H···O3 2.08 Å	0.105
3	H13-N1-C2-O3 5°; N1-C2-C4-N5 25°; C2-C4-N5-H16 75°; C2-C4-N6-C7 -56°; C4-N6-C7-C8 163°; hydrogen bond N5-H···N12 2.24 Å	0.148
4	H13-N1-C2-O3 160°; N1-C2-C4-N5 13°; C2-C4-N5-H16 159°; C2-C4-N6-C7 161°; C4-N6-C7-C8 -163°	0.230

NC(=O)[C@@H](N)c1c(F)cc(Cl)c2sc(C=O)nc12:

conformer	shape	energy above the lowest (eV)
1	H19-N1-C2-O3 176°; N1-C2-C4-N5 24°; C2-C4-N5-H22 -165°; C2-C4-C6-C7 109°; S13-C14-C15-O16 1°	0.000
2	H19-N1-C2-O3 1°; N1-C2-C4-N5 23°; C2-C4-N5-H22 -163°; C2-C4-C6-C7 -63°; S13-C14-C15-O16 -1°	0.034
3	H19-N1-C2-O3 -6°; N1-C2-C4-N5 158°; C2-C4-N5-H22 43°; C2-C4-C6-C7 -88°; S13-C14-C15-O16 0°	0.105
4	H19-N1-C2-O3 164°; N1-C2-C4-N5 -1°; C2-C4-N5-H22 159°; C2-C4-C6-C7 -53°; S13-C14-C15-O16 -1°	0.131

NC(=O)[C@@H](Nc1cccnc1Cl)c1ccc(F)nc1O:

conformer	shape	energy above the lowest (eV)
1	H21-N1-C2-O3 -2°; N1-C2-C4-N5 172°; C2-C4-N5-C6 -155°; C4-N5-C6-C7 -15°; C2-C4-C13-C14 -95°	0.000
2	H21-N1-C2-O3 -173°; N1-C2-C4-N5 163°; C2-C4-N5-C6 -178°; C4-N5-C6-C7 12°; C2-C4-C13-C14 -92°	0.009
3	H21-N1-C2-O3 -2°; N1-C2-C4-N5 21°; C2-C4-N5-C6 82°; C4-N5-C6-C7 -31°; C2-C4-C13-C14 -16°	0.134
4	H21-N1-C2-O3 1°; N1-C2-C4-N5 24°; C2-C4-N5-C6 -164°; C4-N5-C6-C7 22°; C2-C4-C13-C14 112°	0.143
5	H21-N1-C2-O3 179°; N1-C2-C4-N5 24°; C2-C4-N5-C6 -166°; C4-N5-C6-C7 25°; C2-C4-C13-C14 113°	0.143

NC(=O)[C@@](O)(Cc1nncc2c1CC2)C1CC1:

conformer	shape	energy above the lowest (eV)
1	H18-N1-C2-O3 179°; N1-C2-C4-O5 12°; C2-C4-O5-H20 93°; C2-C4-C6-C7 -58°; C4-C6-C7-N8 -65°; hydrogen bond O5-H···N8 1.94 Å	0.000
2	H18-N1-C2-O3 178°; N1-C2-C4-O5 2°; C2-C4-O5-H20 148°; C2-C4-C6-C7 177°; C4-C6-C7-N8 61°; hydrogen bond O5-H···N8 1.92 Å	0.065

NC(=O)[C@@](O)(c1ccnnn1)c1ccc[nH]1:

conformer	shape	energy above the lowest (eV)
1	H17-N1-C2-O3 -177°; N1-C2-C4-O5 -2°; C2-C4-O5-H19 114°; C2-C4-C6-C7 65°; C2-C4-C12-C13 151°; hydrogen bond O5-H···N11 1.89 Å; hydrogen bond N16-H···O3 2.09 Å	0.000
2	H17-N1-C2-O3 -4°; N1-C2-C4-O5 -177°; C2-C4-O5-H19 0°; C2-C4-C6-C7 -124°; C2-C4-C12-C13 -86°; hydrogen bond N1-H···N11 2.15 Å; hydrogen bond O5-H···O3 1.83 Å	0.002
3	H17-N1-C2-O3 -171°; N1-C2-C4-O5 -171°; C2-C4-O5-H19 -10°; C2-C4-C6-C7 -117°; C2-C4-C12-C13 95°; hydrogen bond N1-H···N11 2.15 Å; hydrogen bond O5-H···O3 1.86 Å; hydrogen bond N16-H···N11 2.21 Å	0.033

NC(=O)[C@@H](O)[C@@H](Cc1cnccn1)C1(Br)CCCCC1:

conformer	shape	energy above the lowest (eV)
1	H21-N1-C2-O3 5°; N1-C2-C4-O5 177°; C2-C4-O5-H24 -4°; C2-C4-C6-C7 145°; C4-C6-C7-C8 -72°; C6 on C14 equatorial; Br15 on C14 axial; hydrogen bond N1-H···N13 2.25 Å; hydrogen bond O5-H···O3 1.96 Å	0.000
2	H21-N1-C2-O3 178°; N1-C2-C4-O5 13°; C2-C4-O5-H24 -166°; C2-C4-C6-C7 145°; C4-C6-C7-C8 66°; C6 on C14 equatorial; Br15 on C14 axial; hydrogen bond O5-H···N13 1.85 Å	0.028
3	H21-N1-C2-O3 7°; N1-C2-C4-O5 178°; C2-C4-O5-H24 -4°; C2-C4-C6-C7 146°; C4-C6-C7-C8 -70°; C6 on C14 equatorial; Br15 on C14 axial; hydrogen bond N1-H···N13 2.28 Å; hydrogen bond O5-H···O3 1.99 Å	0.131
4	H21-N1-C2-O3 168°; N1-C2-C4-O5 28°; C2-C4-O5-H24 -164°; C2-C4-C6-C7 81°; C4-C6-C7-C8 -146°; C6 on C14 equatorial; Br15 on C14 axial	0.150
5	H21-N1-C2-O3 1°; N1-C2-C4-O5 30°; C2-C4-O5-H24 61°; C2-C4-C6-C7 -76°; C4-C6-C7-C8 45°; C6 on C14 equatorial; Br15 on C14 axial; hydrogen bond O5-H···N13 1.97 Å	0.181